Effects of one substituent (computed, gas phase, 298.15 K, from a machine-learned potential, ±0.019 eV)

Bond dissociation enthalpy:

substituent: molecule, product, bond dissociation enthalpy (eV)
- amino: NCCC(=O)CN, N[CH]C(=O)CCN + [H], 3.351
- dimethylamino: CN(C)CC(=O)CCN, CN(C)[CH]C(=O)CCN + [H], 3.368
- vinyl: C=CCC(=O)CCN, C=C[CH]C(=O)CCN + [H], 3.487
- hydroxy: NCCC(=O)CO, NCCC(=O)[CH]O + [H], 3.524
- acetamido: CC(=O)NCC(=O)CCN, CC(=O)N[CH]C(=O)CCN + [H], 3.533
- mercapto: NCCC(=O)CS, NCCC(=O)[CH]S + [H], 3.607
- methoxy: COCC(=O)CCN, CO[CH]C(=O)CCN + [H], 3.646
- ethynyl: C#CCC(=O)CCN, C#C[CH]C(=O)CCN + [H], 3.646
- methylthio: CSCC(=O)CCN, CS[CH]C(=O)CCN + [H], 3.671
- phenyl: NCCC(=O)Cc1ccccc1, NCCC(=O)[CH]c1ccccc1 + [H], 3.736
- cyclopropyl: NCCC(=O)CC1CC1, NCCC(=O)[CH]C1CC1 + [H], 3.811
- chloro: NCCC(=O)CCl, NCCC(=O)[CH]Cl + [H], 3.880
- fluoro: NCCC(=O)CF, NCCC(=O)[CH]F + [H], 3.913
- cyano: N#CCC(=O)CCN, N#C[CH]C(=O)CCN + [H], 3.938
- formyl: NCCC(=O)CC=O, NCCC(=O)[CH]C=O + [H], 3.961
- carbamoyl: NCCC(=O)CC(N)=O, NCCC(=O)[CH]C(N)=O + [H], 3.963
- methyl: CCC(=O)CCN, C[CH]C(=O)CCN + [H], 3.964
- carboxy: NCCC(=O)CC(=O)O, NCCC(=O)[CH]C(=O)O + [H], 3.968
- ethyl: CCCC(=O)CCN, CC[CH]C(=O)CCN + [H], 3.992
- benzyl: NCCC(=O)CCc1ccccc1, NCCC(=O)[CH]Cc1ccccc1 + [H], 3.997
- acetyl: CC(=O)CC(=O)CCN, CC(=O)[CH]C(=O)CCN + [H], 3.998
- isopropyl: CC(C)CC(=O)CCN, CC(C)[CH]C(=O)CCN + [H], 4.002
- tert-butyl: CC(C)(C)CC(=O)CCN, CC(C)(C)[CH]C(=O)CCN + [H], 4.007
- methoxycarbonyl: COC(=O)CC(=O)CCN, COC(=O)[CH]C(=O)CCN + [H], 4.019
- bromo: NCCC(=O)CBr, NCCC(=O)[CH]Br + [H], 4.034
- propargyl: C#CCCC(=O)CCN, C#CC[CH]C(=O)CCN + [H], 4.043
- acetoxy: CC(=O)OCC(=O)CCN, CC(=O)O[CH]C(=O)CCN + [H], 4.046
- aminomethyl: NCCC(=O)CCN, NC[CH]C(=O)CCN + [H], 4.076
- hydroxymethyl: NCCC(=O)CCO, NCCC(=O)[CH]CO + [H], 4.077
- nitro: NCCC(=O)C[N+](=O)[O-], NCCC(=O)[CH][N+](=O)[O-] + [H], 4.181
- H: CC(=O)CCN, [CH2]C(=O)CCN + [H], 4.182
- trifluoromethyl: NCCC(=O)CC(F)(F)F, NCCC(=O)[CH]C(F)(F)F + [H], 4.255
- methylsulfonyl: CS(=O)(=O)CC(=O)CCN, CS(=O)(=O)[CH]C(=O)CCN + [H], 4.351

Deprotonation enthalpy:

substituent: molecule, product, deprotonation enthalpy (eV)
- hydroxymethyl: O=C(C[SiH3])CCO, O=C([CH-][SiH3])CCO, 14.944
- phenyl: O=C(C[SiH3])Cc1ccccc1, O=C([CH-][SiH3])Cc1ccccc1, 15.183
- 4-methylphenyl: Cc1ccc(CC(=O)C[SiH3])cc1, Cc1ccc(CC(=O)[CH-][SiH3])cc1, 15.216
- 4-methoxyphenyl: COc1ccc(CC(=O)C[SiH3])cc1, COc1ccc(CC(=O)[CH-][SiH3])cc1, 15.217
- methoxymethyl: COCCC(=O)C[SiH3], COCCC(=O)[CH-][SiH3], 15.232
- H: CC(=O)C[SiH3], CC(=O)[CH-][SiH3], 15.354